Computed enthalpies of isomers (isolated molecules, 298.15 K):

C10H15N7O4S (±0.9 kcal/mol)

| isomer | ΔH relative to the lowest isomer listed (kcal/mol) |
| --- | --- |
| NC(=O)[C@H]1C[C@H](NC(=O)n2nc3c(c2NO)NCO3)NCS1 | 0.0 |
| NNc1sc([N+](=O)[O-])nc1CCC(=O)C1(/C=N/O)NCCN1 | 91.5 |

C11H11N (±0.2 kcal/mol)

| isomer | ΔH relative to the lowest isomer listed (kcal/mol) |
| --- | --- |
| C#CC/C=N/Cc1ccccc1 | 0.0 |
| C#CC/C=N\Cc1ccccc1 | 3.1 |

C8H12O2S (±0.5 kcal/mol)

| isomer | ΔH relative to the lowest isomer listed (kcal/mol) |
| --- | --- |
| C=C(C)[C@H]1COC(=O)[C@@H]1SC | 0.0 |
| COC(=O)/C=C/[C@H]1C[C@@H]1SC | 20.0 |
| COC(=O)[C@H]1C[C@@H]1/C=C\SC | 20.3 |
| C#C[C@H]1CCC[C@@H]1S(C)(=O)=O | 34.8 |
| C[S@](=O)/C=C/[C@H]1C[C@@H]1[C@@H]1CO1 | 70.1 |
| C[S@](=O)[C@H]1C[C@@H]1/C=C/[C@@H]1CO1 | 70.2 |

C10H19N3 (±0.2 kcal/mol)

| isomer | ΔH relative to the lowest isomer listed (kcal/mol) |
| --- | --- |
| C1CC[C@]23NCN[C@H]2NCC[C@H]3C1 | 0.0 |
| C1CC[C@]23NCN[C@H]2NCC[C@@H]3C1 | 3.8 |
| C1CC[C@]23NCN[C@@H]2NCC[C@@H]3C1 | 5.7 |
| C1CC[C@]23NCN[C@@H]2NCC[C@H]3C1 | 24.3 |